**Acidities of O=C(O)C1COC1=O, computed (gas phase, 298.15 K, machine-learned potential, ±0.5 kcal/mol)**

| ion formed | atom | deprotonation enthalpy (kcal/mol) |
| --- | --- | --- |
| O=C([O-])C1COC1=O | O | 330.8 |
| O=C(O)[C-]1COC1=O | C | 335.7 |